Acidities of NC(=O)CNCS (calculated, isolated molecules, 298.15 K, from a machine-learned potential, ±0.4 kcal/mol)

| ion formed | atom | deprotonation enthalpy (kcal/mol) |
| --- | --- | --- |
| NC(=O)CNC[S-] | S | 344.1 |
| [NH-]C(=O)CNCS | N | 355.3 |
| NC(=O)[CH-]NCS | C | 371.0 |